**Proton affinities, computed (isolated molecules, 298.15 K, ±0.5 kcal/mol)**

COC(=S)COC(F)(F)F

ion formed,atom,proton affinity (kcal/mol)
COC(=[SH+])COC(F)(F)F,S,197.5
C[OH+]C(=S)COC(F)(F)F,O,173.2

COC(=S)CS

ion formed,atom,proton affinity (kcal/mol)
COC(=[SH+])CS,S,200.5
COC(=S)C[SH2+],S,186.5
C[OH+]C(=S)CS,O,180.5

COC(=S)Cc1ccc(Cl)cc1

ion formed,atom,proton affinity (kcal/mol)
COC(=[SH+])Cc1ccc(Cl)cc1,S,206.5
C[OH+]C(=S)Cc1ccc(Cl)cc1,O,181.1

COC(=S)Cc1ccc(OC)cc1

ion formed,atom,proton affinity (kcal/mol)
COC(=[SH+])Cc1ccc(OC)cc1,S,211.6
COC(=S)Cc1ccc([OH+]C)cc1,O,189.6
COc1ccc(CC(=S)[OH+]C)cc1,O,186.6

COC(=S)Cc1ccccc1

ion formed,atom,proton affinity (kcal/mol)
COC(=[SH+])Cc1ccccc1,S,209.2
C[OH+]C(=S)Cc1ccccc1,O,184.1

COC(=S)Cc1ccncc1

ion formed,atom,proton affinity (kcal/mol)
COC(=S)Cc1cc[nH+]cc1,N,227.4
COC(=[SH+])Cc1ccncc1,S,203.5
C[OH+]C(=S)Cc1ccncc1,O,178.1

COCC(=S)C(=O)O

ion formed,atom,proton affinity (kcal/mol)
COCC(=S)C(O)=[OH+],O,200.3
COCC(=[SH+])C(=O)O,S,195.9

COCC(=S)CC#N

ion formed,atom,proton affinity (kcal/mol)
COCC(=[SH+])CC#N,S,194.7
C[OH+]CC(=S)CC#N,O,192.8
COCC(=S)CC#[NH+],N,191.6

COCC(=S)COC(F)(F)F

ion formed,atom,proton affinity (kcal/mol)
COCC(=[SH+])COC(F)(F)F,S,198.9
C[OH+]CC(=S)COC(F)(F)F,O,197.0

COCC(C)=S

ion formed,atom,proton affinity (kcal/mol)
COCC(C)=[SH+],S,207.2
C[OH+]CC(C)=S,O,201.8

COCCC(=S)C(F)(F)F

ion formed,atom,proton affinity (kcal/mol)
C[OH+]CCC(=S)C(F)(F)F,O,198.5

COCCC(=S)Cl

ion formed,atom,proton affinity (kcal/mol)
C[OH+]CCC(=S)Cl,O,200.9
COCCC(=[SH+])Cl,S,199.8